**Geometry and vibrations (computed, isolated molecules, Å, at the energy minimum)**

**C[C@H](CCC[C@H]1NCC[C@H]1CCO)Oc1csnn1, C13H23N3O2S**

Harmonic vibrations (cm^-1): 19, 31, 47, 70, 81, 100, 107, 121, 126, 140, 152, 158, 205, 234, 249, 267, 280, 283, 318, 322, 362, 381, 401, 441, 458, 535, 547, 590, 617, 669, 689, 713, 722, 740, 799, 802, 807, 817, 832, 854, 865, 884, 908, 930, 938, 958, 985, 998, 1008, 1019, 1024, 1046, 1068, 1074, 1089, 1099, 1114, 1124, 1129, 1156, 1166, 1186, 1196, 1206, 1237, 1250, 1261, 1278, 1285, 1293, 1298, 1321, 1329, 1336, 1341, 1348, 1352, 1367, 1376, 1383, 1394, 1396, 1402, 1414, 1427, 1430, 1472, 1487, 1490, 1495, 1497, 1504, 1510, 1517, 1522, 1523, 1548, 2999, 3014, 3016, 3019, 3036, 3041, 3043, 3049, 3051, 3061, 3075, 3077, 3078, 3085, 3093, 3109, 3113, 3116, 3130, 3136, 3238, 3506, 3840
Zero-point energy: 952.6 kJ/mol
Entropy at 298.15 K (vibrations below 60 cm^-1 counted as 60): 603.9 J/(mol K)
Rotational constants (GHz): 0.399, 0.233, 0.186

42
C[C@H](CCC[C@H]1NCC[C@H]1CCO)Oc1csnn1
H 1.2257 -0.5037 0.1269
C 0.4354 -2.2025 1.1559
O 0.3251 3.6663 0.6154
H -0.2622 1.1007 0.1020
C 1.3188 -1.8572 2.3461
H -0.4798 -0.3964 -4.2762
H 1.0291 -0.6010 -2.6086
H -0.5924 -1.9382 1.4150
C 0.0672 0.0208 3.0853
N -1.8370 -0.1772 4.2123
H 0.9588 -2.3826 3.2297
C -1.8377 1.1100 -2.2550
C -0.3705 1.3170 2.9401
H 0.4453 -3.2864 1.0211
H -1.1977 -0.9744 -0.5798
C -2.1561 -0.0987 -3.1672
H -2.6220 0.1913 -4.1064
H -2.8362 -0.7857 -2.6646
H 3.1737 -1.5507 1.2978
H 1.2544 1.5498 -0.6662
C 2.7863 -2.1395 2.1276
H 0.1562 3.6844 -1.4559
H -1.2733 3.2379 -0.5290
C -0.1940 3.1120 -0.5914
N -0.7733 -0.7827 3.7945
H 0.0858 2.1288 2.3967
H 2.9283 -3.1956 1.9007
H -2.3488 1.0170 -1.2947
O 1.2387 -0.4326 2.6120
C 0.8403 -1.4886 -0.1323
H -0.5927 -2.3340 -1.5022
N -0.8843 -0.7931 -3.4366
S -1.8405 1.4292 3.7493
C 0.1666 1.6456 -0.7413
C -0.3195 -1.3517 -1.1132
H 1.2783 3.7244 0.5266
H 3.3568 -1.8944 3.0206
C -0.0098 -0.4477 -2.3077
H 1.6596 -2.0212 -0.6209
H -2.1508 2.0548 -2.6969
H 0.1618 1.5985 -2.8743
C -0.3137 1.0474 -2.0549

**C[C@H](CCC[C@H]1NCC[C@@H]1CCO)Oc1csnn1, C13H23N3O2S**

Harmonic vibrations (cm^-1): 11, 21, 30, 31, 46, 59, 70, 112, 119, 134, 163, 193, 201, 226, 248, 261, 268, 280, 317, 368, 383, 404, 438, 471, 486, 513, 521, 534, 591, 603, 671, 683, 710, 750, 754, 791, 816, 828, 849, 859, 874, 897, 914, 929, 944, 953, 969, 988, 997, 1006, 1040, 1044, 1075, 1085, 1100, 1108, 1119, 1130, 1147, 1157, 1175, 1185, 1187, 1195, 1230, 1247, 1254, 1261, 1290, 1300, 1313, 1320, 1336, 1346, 1358, 1359, 1362, 1376, 1377, 1382, 1401, 1406, 1411, 1414, 1422, 1428, 1464, 1472, 1480, 1493, 1496, 1498, 1500, 1506, 1516, 1520, 1555, 2970, 3001, 3014, 3022, 3027, 3030, 3039, 3040, 3043, 3050, 3053, 3061, 3076, 3096, 3100, 3101, 3116, 3118, 3130, 3134, 3275, 3466, 3840
Zero-point energy: 950.6 kJ/mol
Entropy at 298.15 K (vibrations below 60 cm^-1 counted as 60): 616.8 J/(mol K)
Rotational constants (GHz): 0.525, 0.146, 0.132

42
C[C@H](CCC[C@H]1NCC[C@@H]1CCO)Oc1csnn1
C 3.1621 -0.4236 3.6175
C -2.4612 0.0158 -0.4349
H 2.2696 -0.0616 1.0544
H 0.0936 1.3429 1.5425
H 1.2666 0.5096 3.2858
H -0.4479 -1.2091 1.7268
N 0.2776 -1.5605 -0.1834
H 3.1418 -2.2134 0.8621
H -2.4968 -1.5827 -2.6957
H -0.8984 0.1345 -1.9037
H 0.2260 1.0559 -0.1725
H -2.2972 -1.0466 -0.2531
O -2.2167 1.7123 -2.0731
H 1.5630 -3.1564 -0.6698
H 3.1562 -0.2565 4.6982
H -3.7522 -0.3418 -2.8504
C -1.9701 0.3010 -1.8367
C -1.4869 2.3066 -3.0205
S -0.5316 3.9380 -4.6045
O 3.9679 0.5500 2.9677
H -3.5382 0.1990 -0.4005
N 0.1490 2.4177 -4.5220
H -2.0097 1.8984 0.4871
N -0.4568 1.6762 -3.6489
H 1.1746 -1.2053 3.6532
C 1.6588 -0.7846 1.6031
C -1.6889 3.6052 -3.4320
H -2.4348 4.2971 -3.0857
C 2.1261 -2.2105 1.2539
C 1.1010 -2.7110 0.2084
H 2.1179 -2.8492 2.1392
C -2.6788 -0.5256 -2.8862
H 3.6007 1.4151 3.1581
H -2.3086 -0.2892 -3.8819
C 0.2373 -0.7200 1.0196
H 0.7843 -1.0400 -0.8939
H 3.6569 -1.3760 3.4336
H -2.2088 0.5727 1.6131
C 1.7392 -0.4582 3.0854
C -0.2578 0.6903 0.7397
H 0.4468 -3.4618 0.6529
C -1.7757 0.8447 0.6471